**Enthalpies of isomers of C5H11N4P, computed (gas phase, 298.15 K, from a machine-learned potential, ±0.02 eV)**

isomer: enthalpy above the lowest of these (eV)
- CNc1[nH]nnc1P(C)C: 1.299
- CP(C)n1cncc1NN: 1.108
- CCc1nnnn1P(C)C: 0.920
- CN(c1nc[nH]n1)P(C)C: 0.268
- CP(C)c1nc(N)c(N)[nH]1: 0.000